# Bond dissociation enthalpy by substituent (calculated, isolated molecules, 298.15 K, machine-learned potential, ±0.5 kcal/mol)

substituent	molecule	product	bond dissociation enthalpy (kcal/mol)
mercapto	O=C(OCS)C(O)C1CC1	[O]C(C(=O)OCS)C1CC1 + [H]	111.0
bromo	O=C(OCBr)C(O)C1CC1	[O]C(C(=O)OCBr)C1CC1 + [H]	109.9
carbamoyl	NC(=O)COC(=O)C(O)C1CC1	NC(=O)COC(=O)C([O])C1CC1 + [H]	109.3
phenyl	O=C(OCc1ccccc1)C(O)C1CC1	[O]C(C(=O)OCc1ccccc1)C1CC1 + [H]	110.8
methoxy	COCOC(=O)C(O)C1CC1	COCOC(=O)C([O])C1CC1 + [H]	111.1
ethyl	CCCOC(=O)C(O)C1CC1	CCCOC(=O)C([O])C1CC1 + [H]	110.8
methyl	CCOC(=O)C(O)C1CC1	CCOC(=O)C([O])C1CC1 + [H]	110.4
dimethylamino	CN(C)COC(=O)C(O)C1CC1	CN(C)COC(=O)C([O])C1CC1 + [H]	111.2
methylthio	CSCOC(=O)C(O)C1CC1	CSCOC(=O)C([O])C1CC1 + [H]	109.8
ethynyl	C#CCOC(=O)C(O)C1CC1	C#CCOC(=O)C([O])C1CC1 + [H]	110.7
nitro	O=C(OC[N+](=O)[O-])C(O)C1CC1	[O]C(C(=O)OC[N+](=O)[O-])C1CC1 + [H]	110.1
H	COC(=O)C(O)C1CC1	COC(=O)C([O])C1CC1 + [H]	110.5
hydroxymethyl	O=C(OCCO)C(O)C1CC1	[O]C(C(=O)OCCO)C1CC1 + [H]	109.9
methylsulfonyl	CS(=O)(=O)COC(=O)C(O)C1CC1	CS(=O)(=O)COC(=O)C([O])C1CC1 + [H]	110.8
amino	NCOC(=O)C(O)C1CC1	NCOC(=O)C([O])C1CC1 + [H]	110.6
tert-butyl	CC(C)(C)COC(=O)C(O)C1CC1	CC(C)(C)COC(=O)C([O])C1CC1 + [H]	110.5
hydroxy	O=C(OCO)C(O)C1CC1	[O]C(C(=O)OCO)C1CC1 + [H]	110.5
acetoxy	CC(=O)OCOC(=O)C(O)C1CC1	CC(=O)OCOC(=O)C([O])C1CC1 + [H]	111.1
carboxy	O=C(O)COC(=O)C(O)C1CC1	[O]C(C(=O)OCC(=O)O)C1CC1 + [H]	110.7
fluoro	O=C(OCF)C(O)C1CC1	[O]C(C(=O)OCF)C1CC1 + [H]	110.3

substituent	molecule	product	bond dissociation enthalpy (kcal/mol)
methyl	CC(Cl)CCO	[CH2]C(C)Cl + [CH2]O	87.1
2-oxopropyl	CC(=O)CC(Cl)CCO	[CH2]C(Cl)CC(C)=O + [CH2]O	87.7
2-hydroxyethyl	OCCC(Cl)CCO	[CH2]O + [CH2]C(Cl)CCO	86.5
dimethylphosphino	CP(C)C(Cl)CCO	[CH2]C(Cl)P(C)C + [CH2]O	87.2
carbamoyl	NC(=O)C(Cl)CCO	[CH2]C(Cl)C(N)=O + [CH2]O	89.7
4-(trifluoromethyl)phenyl	OCCC(Cl)c1ccc(C(F)(F)F)cc1	[CH2]O + [CH2]C(Cl)c1ccc(C(F)(F)F)cc1	87.7

substituent	molecule	product	bond dissociation enthalpy (kcal/mol)
mercapto	O=C(CS)Nc1cccc(-c2ccccc2)c1	O=C([CH]S)Nc1cccc(-c2ccccc2)c1 + [H]	87.8
ethyl	CCCC(=O)Nc1cccc(-c2ccccc2)c1	CC[CH]C(=O)Nc1cccc(-c2ccccc2)c1 + [H]	93.7
formyl	O=CCC(=O)Nc1cccc(-c2ccccc2)c1	O=C[CH]C(=O)Nc1cccc(-c2ccccc2)c1 + [H]	89.4
hydroxymethyl	O=C(CCO)Nc1cccc(-c2ccccc2)c1	O=C([CH]CO)Nc1cccc(-c2ccccc2)c1 + [H]	95.6
cyano	N#CCC(=O)Nc1cccc(-c2ccccc2)c1	N#C[CH]C(=O)Nc1cccc(-c2ccccc2)c1 + [H]	91.1
chloro	O=C(CCl)Nc1cccc(-c2ccccc2)c1	O=C([CH]Cl)Nc1cccc(-c2ccccc2)c1 + [H]	92.9
hydroxy	O=C(CO)Nc1cccc(-c2ccccc2)c1	O=C([CH]O)Nc1cccc(-c2ccccc2)c1 + [H]	84.0
ethynyl	C#CCC(=O)Nc1cccc(-c2ccccc2)c1	C#C[CH]C(=O)Nc1cccc(-c2ccccc2)c1 + [H]	86.4
H	CC(=O)Nc1cccc(-c2ccccc2)c1	[CH2]C(=O)Nc1cccc(-c2ccccc2)c1 + [H]	97.8
methylthio	CSCC(=O)Nc1cccc(-c2ccccc2)c1	CS[CH]C(=O)Nc1cccc(-c2ccccc2)c1 + [H]	89.0
methyl	CCC(=O)Nc1cccc(-c2ccccc2)c1	C[CH]C(=O)Nc1cccc(-c2ccccc2)c1 + [H]	92.8
vinyl	C=CCC(=O)Nc1cccc(-c2ccccc2)c1	C=C[CH]C(=O)Nc1cccc(-c2ccccc2)c1 + [H]	82.2
methoxy	COCC(=O)Nc1cccc(-c2ccccc2)c1	CO[CH]C(=O)Nc1cccc(-c2ccccc2)c1 + [H]	88.9
fluoro	O=C(CF)Nc1cccc(-c2ccccc2)c1	O=C([CH]F)Nc1cccc(-c2ccccc2)c1 + [H]	95.2
bromo	O=C(CBr)Nc1cccc(-c2ccccc2)c1	O=C([CH]Br)Nc1cccc(-c2ccccc2)c1 + [H]	93.9
amino	NCC(=O)Nc1cccc(-c2ccccc2)c1	N[CH]C(=O)Nc1cccc(-c2ccccc2)c1 + [H]	83.1
aminomethyl	NCCC(=O)Nc1cccc(-c2ccccc2)c1	NC[CH]C(=O)Nc1cccc(-c2ccccc2)c1 + [H]	95.7